Computed isomers (gas phase, 298.15 K)

C6H11F3N2 (±0.9 kJ/mol):

isomer,ΔH relative to the lowest isomer listed (kJ/mol)
CN(C)C/N=C\CC(F)(F)F,13.1
CN(C)C/N=C/CC(F)(F)F,0.0

C6H13OP (±1.5 kJ/mol):

isomer,ΔH relative to the lowest isomer listed (kJ/mol)
OCC[P@H]C1CCC1,20.5
CC[C@H]1O[C@@H]1P(C)C,0.0

C5H7NO3 (±0.8 kJ/mol):

isomer,ΔH relative to the lowest isomer listed (kJ/mol)
NC(=O)[C@H](O)/C=C/C=O,6.4
NC(=O)[C@H](O)/C=C\C=O,0.0

C5H6F4OS2 (±0.9 kJ/mol):

isomer,ΔH relative to the lowest isomer listed (kJ/mol)
F[C@H]1CSCS[C@H]1OC(F)(F)F,10.3
F[C@H]1CSCS[C@@H]1OC(F)(F)F,0.0

C11H13FOSi (±3 kJ/mol):

isomer,ΔH relative to the lowest isomer listed (kJ/mol)
C=C([SiH3])CO/C=C\c1ccc(F)cc1,10.0
C=C(CO/C=C/[SiH3])c1ccc(F)cc1,0.0

C6H12FNO (±0.8 kJ/mol):

isomer,ΔH relative to the lowest isomer listed (kJ/mol)
C/N=C(/CCF)COC,3.2
C/N=C(\CCF)COC,0.0